Conformers, computed (gas phase, atoms numbered as in the SMILES, hydrogens last, machine-learned potential, ±0.1 kcal/mol)

**CC(=O)[C@@H]1C[C@@H](Cc2nnn[nH]2)CCS1**

conformer	shape	energy above the lowest (kcal/mol)
1	C1-C2-C4-C5 177°; C5-C6-C7-C8 -177°; C6-C7-C8-N9 -99°; C2 on C4 equatorial; C7 on C6 axial	0.00
2	C1-C2-C4-C5 -164°; C5-C6-C7-C8 -49°; C6-C7-C8-N9 103°; C2 on C4 equatorial; C7 on C6 axial	0.05
3	C1-C2-C4-C5 88°; C5-C6-C7-C8 -169°; C6-C7-C8-N9 29°; C2 on C4 equatorial; C7 on C6 axial	1.25
4	C1-C2-C4-C5 -174°; C5-C6-C7-C8 -54°; C6-C7-C8-N9 114°	2.31
5	C1-C2-C4-C5 45°; C5-C6-C7-C8 -65°; C6-C7-C8-N9 85°; C2 on C4 equatorial; C7 on C6 axial	2.55

**Cc1ccc([C@@H]2CC[C@@H](c3ccncc3)C2)cc1**

conformer	shape	energy above the lowest (kcal/mol)
1	C4-C5-C6-C7 57°; C8-C9-C10-C11 -111°	0.00
2	C4-C5-C6-C7 64°; C8-C9-C10-C11 59°	0.06
3	C4-C5-C6-C7 68°; C8-C9-C10-C11 57°	0.09
4	C4-C5-C6-C7 13°; C8-C9-C10-C11 54°	0.36
5	C4-C5-C6-C7 68°; C8-C9-C10-C11 170°	0.64

**Cc1ccc([C@@H]2CC[C@H](c3ccncc3)C2)cc1**

conformer	shape	energy above the lowest (kcal/mol)
1	C4-C5-C6-C7 59°; C8-C9-C10-C11 131°	0.00
2	C4-C5-C6-C7 61°; C8-C9-C10-C11 122°	0.00
3	C4-C5-C6-C7 60°; C8-C9-C10-C11 128°	0.03
4	C4-C5-C6-C7 179°; C8-C9-C10-C11 -55°	0.67
5	C4-C5-C6-C7 -43°; C8-C9-C10-C11 127°	0.86